## Proton affinities, calculated (gas phase, 298.15 K, ±1.9 kJ/mol)

### N#CCC(N)CCCl

ion formed: atom | proton affinity (kJ/mol)
N#CCC([NH3+])CCCl: N | 893.3
[NH+]#CCC(N)CCCl: N | 803.0

### NN=CC1CO1

N[NH+]=CC1CO1: N | 884.3
[NH3+]N=CC1CO1: N | 878.0
NN=CC1C[OH+]1: O | 833.3

### C#CCCSCC#C

C#CCC[SH+]CC#C: S | 840.5